## Reaction enthalpies from bond strengths (computed, gas phase, 298.15 K, bond dissociation enthalpies in kJ/mol, ±2 kJ/mol)

NC(=O)C1CCOC1=O + ammonia, N → NC1CCOC1=O + formamide, NC=O
Broken: C-C in NC(=O)C1CCOC1=O 353.0, N-H in ammonia, N 448.6
Formed: C-N in NC1CCOC1=O 342.1, C-H in formamide, NC=O 392.6
ΔH = 801.6 - 734.7 = 66.9 kJ/mol